Computed enthalpies of homolysis (isolated molecules, 298.15 K, some bonds left out, machine-learned potential, ±3 kJ/mol)

**O=C(C[SiH3])C(=O)Cc1ccc([N+](=O)[O-])cc1**

bond,radicals formed,enthalpy of homolysis (kJ/mol)
C-H,O=C(C[SiH3])C(=O)Cc1c[c]c([N+](=O)[O-])cc1 + [H],483.8
C-H,O=C(C[SiH3])C(=O)Cc1[c]cc([N+](=O)[O-])cc1 + [H],476.7
C-C,[CH2]C(=O)C(=O)C[SiH3] + O=[N+]([O-])c1cc[c]cc1,406.1
C-H,O=C([CH][SiH3])C(=O)Cc1ccc([N+](=O)[O-])cc1 + [H],395.8
Si-H,O=C(C[SiH2])C(=O)Cc1ccc([N+](=O)[O-])cc1 + [H],385.4
C-C,O=[C]C(=O)Cc1ccc([N+](=O)[O-])cc1 + [CH2][SiH3],356.1
C-H,O=C([CH]c1ccc([N+](=O)[O-])cc1)C(=O)C[SiH3] + [H],351.1
C-Si,[CH2]C(=O)C(=O)Cc1ccc([N+](=O)[O-])cc1 + [SiH3],343.1
C-C,O=[C]C[SiH3] + O=[C]Cc1ccc([N+](=O)[O-])cc1,316.2
C-C,O=[C]C(=O)C[SiH3] + [CH2]c1ccc([N+](=O)[O-])cc1,300.8

**O=C(Cc1ccc(Cl)cc1)C(=O)CC1CC1**

bond,radicals formed,enthalpy of homolysis (kJ/mol)
C-H,O=C(Cc1c[c]c(Cl)cc1)C(=O)CC1CC1 + [H],479.1
C-H,O=C(Cc1[c]cc(Cl)cc1)C(=O)CC1CC1 + [H],476.0
C-H,O=C(Cc1ccc(Cl)cc1)C(=O)CC1[CH]C1 + [H],458.1
C-H,O=C(C[C]1CC1)C(=O)Cc1ccc(Cl)cc1 + [H],447.0
C-C,[CH2]C(=O)C(=O)CC1CC1 + Clc1cc[c]cc1,409.6
C-Cl,O=C(Cc1cc[c]cc1)C(=O)CC1CC1 + [Cl],406.3
C-C,[CH2]C(=O)C(=O)Cc1ccc(Cl)cc1 + [CH]1CC1,388.4
C-H,O=C([CH]C1CC1)C(=O)Cc1ccc(Cl)cc1 + [H],362.3
C-H,O=C([CH]c1ccc(Cl)cc1)C(=O)CC1CC1 + [H],349.3
C-C,O=[C]C(=O)Cc1ccc(Cl)cc1 + [CH2]C1CC1,345.5
C-C,O=[C]Cc1ccc(Cl)cc1 + O=[C]CC1CC1,317.4
C-C,O=[C]C(=O)CC1CC1 + [CH2]c1ccc(Cl)cc1,302.6

**O=C(Cc1ccc(Cl)cc1)C(=O)Cc1cccs1**

bond,radicals formed,enthalpy of homolysis (kJ/mol)
C-H,O=C(Cc1ccc(Cl)cc1)C(=O)Cc1cc[c]s1 + [H],493.9
C-H,O=C(Cc1ccc(Cl)cc1)C(=O)Cc1[c]ccs1 + [H],485.8
C-H,O=C(Cc1ccc(Cl)cc1)C(=O)Cc1c[c]cs1 + [H],483.3
C-H,O=C(Cc1c[c]c(Cl)cc1)C(=O)Cc1cccs1 + [H],480.1
C-H,O=C(Cc1[c]cc(Cl)cc1)C(=O)Cc1cccs1 + [H],474.6
C-C,[CH2]C(=O)C(=O)Cc1ccc(Cl)cc1 + [c]1cccs1,431.2
C-C,[CH2]C(=O)C(=O)Cc1cccs1 + Clc1cc[c]cc1,415.5
C-Cl,O=C(Cc1cc[c]cc1)C(=O)Cc1cccs1 + [Cl],408.8
C-H,O=C([CH]c1ccc(Cl)cc1)C(=O)Cc1cccs1 + [H],354.4
C-H,O=C([CH]c1cccs1)C(=O)Cc1ccc(Cl)cc1 + [H],336.5
C-C,O=[C]Cc1ccc(Cl)cc1 + O=[C]Cc1cccs1,326.4
C-C,O=[C]C(=O)Cc1cccs1 + [CH2]c1ccc(Cl)cc1,310.0
C-C,O=[C]C(=O)Cc1ccc(Cl)cc1 + [CH2]c1cccs1,299.5

**O=C(Cc1ccc(F)cc1)C(=O)Cc1ccco1**

bond,radicals formed,enthalpy of homolysis (kJ/mol)
C-F,O=C(Cc1cc[c]cc1)C(=O)Cc1ccco1 + [F],530.4
C-H,O=C(Cc1ccc(F)cc1)C(=O)Cc1[c]cco1 + [H],503.8
C-H,O=C(Cc1ccc(F)cc1)C(=O)Cc1cc[c]o1 + [H],503.5
C-H,O=C(Cc1ccc(F)cc1)C(=O)Cc1c[c]co1 + [H],502.0
C-H,O=C(Cc1c[c]c(F)cc1)C(=O)Cc1ccco1 + [H],483.0
C-H,O=C(Cc1[c]cc(F)cc1)C(=O)Cc1ccco1 + [H],475.4
C-C,[CH2]C(=O)C(=O)Cc1ccc(F)cc1 + [c]1ccco1,442.5
C-C,[CH2]C(=O)C(=O)Cc1ccco1 + Fc1cc[c]cc1,412.1
C-H,O=C([CH]c1ccc(F)cc1)C(=O)Cc1ccco1 + [H],354.6
C-H,O=C([CH]c1ccco1)C(=O)Cc1ccc(F)cc1 + [H],327.1
C-C,O=[C]Cc1ccc(F)cc1 + O=[C]Cc1ccco1,322.5
C-C,O=[C]C(=O)Cc1ccco1 + [CH2]c1ccc(F)cc1,308.1
C-C,O=[C]C(=O)Cc1ccc(F)cc1 + [CH2]c1ccco1,290.6

**O=C(Cc1cccs1)C(=O)CC(F)F**

bond,radicals formed,enthalpy of homolysis (kJ/mol)
C-F,O=C(C[CH]F)C(=O)Cc1cccs1 + [F],501.6
C-H,O=C(Cc1cc[c]s1)C(=O)CC(F)F + [H],493.1
C-H,O=C(Cc1[c]ccs1)C(=O)CC(F)F + [H],486.5
C-H,O=C(Cc1c[c]cs1)C(=O)CC(F)F + [H],483.9
C-H,O=C(C[C](F)F)C(=O)Cc1cccs1 + [H],426.8
C-C,[CH2]C(=O)C(=O)CC(F)F + [c]1cccs1,418.4
C-H,O=C([CH]C(F)F)C(=O)Cc1cccs1 + [H],398.5
C-C,[CH2]C(=O)C(=O)Cc1cccs1 + F[CH]F,362.8
C-C,O=[C]C(=O)Cc1cccs1 + [CH2]C(F)F,350.9
C-H,O=C([CH]c1cccs1)C(=O)CC(F)F + [H],316.9
C-C,O=[C]Cc1cccs1 + O=[C]CC(F)F,314.2
C-C,O=[C]C(=O)CC(F)F + [CH2]c1cccs1,290.6

**O=C(Cc1cccs1)C(=O)CC1CO1**

bond,radicals formed,enthalpy of homolysis (kJ/mol)
C-H,O=C(Cc1cc[c]s1)C(=O)CC1CO1 + [H],492.8
C-H,O=C(Cc1[c]ccs1)C(=O)CC1CO1 + [H],482.3
C-H,O=C(Cc1c[c]cs1)C(=O)CC1CO1 + [H],479.8
C-H,O=C(Cc1cccs1)C(=O)CC1[CH]O1 + [H],434.0
C-H,O=C(C[C]1CO1)C(=O)Cc1cccs1 + [H],431.2
C-C,[CH2]C(=O)C(=O)CC1CO1 + [c]1cccs1,419.0
C-H,O=C([CH]C1CO1)C(=O)Cc1cccs1 + [H],372.2
C-C,[CH2]C(=O)C(=O)Cc1cccs1 + [CH]1CO1,369.2
C-C,O=[C]C(=O)Cc1cccs1 + [CH2]C1CO1,336.9
C-H,O=C([CH]c1cccs1)C(=O)CC1CO1 + [H],324.8
C-C,O=[C]Cc1cccs1 + O=[C]CC1CO1,311.4
C-C,O=[C]C(=O)CC1CO1 + [CH2]c1cccs1,289.5